Isomers, calculated (gas phase, 298.15 K)

C14H14N2O (±0.012 eV)

| isomer | relative enthalpy (eV) |
| --- | --- |
| Nc1ccc(C/N=C/Oc2ccccc2)cc1 | 0.000 |
| Nc1ccc(C/N=C\Oc2ccccc2)cc1 | 0.023 |

C9H18N2 (±0.009 eV)

| isomer | relative enthalpy (eV) |
| --- | --- |
| NC[C@@H]1CCC[C@H](C2CC2)N1 | 0.000 |
| NC[C@@H]1CCC[C@@H](C2CC2)N1 | 0.151 |

C8H13FO4 (±0.02 eV)

| isomer | relative enthalpy (eV) |
| --- | --- |
| C[C@@H](CCF)OC(=O)CCC(=O)O | 0.000 |
| COC(=O)C[C@@H](C)OC(=O)CCF | 0.486 |

C7H10BNO2 (±0.009 eV)

| isomer | relative enthalpy (eV) |
| --- | --- |
| N#CC/C(=C\B(O)O)C1CC1 | 0.000 |
| N#CC/C(=C/B(O)O)C1CC1 | 0.040 |

C6H11BrOSi (±0.018 eV)

| isomer | relative enthalpy (eV) |
| --- | --- |
| C[Si](C)(C)C(=C=O)CBr | 0.000 |
| C[Si](C)(C)CC(Br)=C=O | 0.641 |

C13H19N3O3 (±0.013 eV)

| isomer | relative enthalpy (eV) |
| --- | --- |
| COc1cnncc1OC[C@@H]1CC[C@H]1CC/C=N/O | 0.000 |
| COc1cnncc1OC[C@@H]1CC[C@H]1CC/C=N\O | 0.043 |
| COc1cnncc1OC[C@@H]1CC[C@@H]1CC/C=N\O | 0.088 |
| COc1cnncc1OC[C@@H]1CC[C@@H]1CC/C=N/O | 0.105 |

C14H9Cl (±0.03 eV)

| isomer | relative enthalpy (eV) |
| --- | --- |
| C#Cc1ccc(-c2ccc(Cl)cc2)cc1 | 0.000 |
| C#Cc1cccc(-c2ccc(Cl)cc2)c1 | 0.006 |
| C#Cc1c(Cl)cccc1-c1ccccc1 | 0.107 |

C7H15NO3 (±0.009 eV)

| isomer | relative enthalpy (eV) |
| --- | --- |
| CO/C(CCCO)=N/CCO | 0.000 |
| CO/C(CCCO)=N\CCO | 0.234 |